Distorted molecules: computed positions (Å), relaxed positions (Å), forces (kJ/mol/Å, ±0.9) and work on the way back, half of force times distance (kJ/mol); atoms in the order of the SMILES, hydrogens last

C=NCCC(=O)O

Positions:
C1 -0.060 1.485 -1.664
N2 -0.914 1.080 -0.767
C3 -0.975 -0.400 -0.554
C4 -0.516 -0.672 0.814
C5 0.935 -0.477 1.012
O6 1.781 -0.450 0.119
O7 1.231 -0.325 2.350
H8 0.522 0.801 -2.238
H9 -0.031 2.576 -1.823
H10 -2.019 -0.628 -0.729
H11 -0.359 -0.891 -1.295
H12 -0.753 -1.717 1.078
H13 -1.063 -0.092 1.541
H14 2.237 -0.255 2.361

Relaxed positions:
C1 -0.100 1.493 -1.683
N2 -0.912 1.082 -0.800
C3 -0.974 -0.356 -0.594
C4 -0.536 -0.682 0.822
C5 0.943 -0.480 1.013
O6 1.766 -0.449 0.136
O7 1.267 -0.360 2.316
H8 0.525 0.821 -2.274
H9 -0.016 2.560 -1.859
H10 -2.013 -0.661 -0.716
H11 -0.357 -0.905 -1.312
H12 -0.745 -1.727 1.057
H13 -1.073 -0.072 1.545
H14 2.226 -0.264 2.349

Forces:
C1 -215.5 44.9 177.5
N2 130.8 -2.4 -112.8
C3 -14.1 199.3 -147.4
C4 -64.4 -123.4 105.5
C5 168.7 32.7 -46.3
O6 -126.3 -7.9 175.0
O7 186.2 -7.9 -131.5
H8 58.3 -32.2 -44.9
H9 26.8 -65.4 -8.8
H10 -11.3 -43.5 25.8
H11 14.6 -38.7 -16.1
H12 25.9 18.9 -3.1
H13 -8.5 33.2 16.3
H14 -171.2 -7.7 10.7

Work:
C1 2.8
N2 2.0
C3 7.3
C4 1.7
C5 0.6
O6 2.4
O7 5.7
H8 0.6
H9 0.9
H10 0.9
H11 0.4
H12 0.0
H13 0.4
H14 0.9

Sum of the work: 26.7 kJ/mol. Energy above the relaxed shape: 27.0 kJ/mol

COC(=O)[C@H]1C=C1CO

Positions:
C1 2.302 -2.037 0.590
O2 1.253 -1.636 -0.328
C3 0.398 -0.751 0.131
O4 0.501 -0.203 1.221
C5 -0.668 -0.418 -0.862
C6 -2.086 -0.276 -0.343
C7 -1.480 0.821 -0.508
C8 -1.289 2.240 -0.369
O9 -0.018 2.575 0.247
H10 2.889 -2.743 0.057
H11 2.928 -1.106 0.750
H12 1.960 -2.371 1.546
H13 -0.480 -0.705 -1.851
H14 -2.890 -0.879 0.022
H15 -2.094 2.728 0.228
H16 -1.305 2.786 -1.335
H17 0.189 1.888 0.857

Relaxed positions:
C1 2.317 -1.983 0.566
O2 1.237 -1.659 -0.319
C3 0.399 -0.727 0.141
O4 0.521 -0.198 1.225
C5 -0.675 -0.404 -0.837
C6 -2.089 -0.280 -0.321
C7 -1.477 0.834 -0.529
C8 -1.283 2.291 -0.373
O9 -0.034 2.567 0.228
H10 2.896 -2.742 0.055
H11 2.921 -1.100 0.758
H12 1.930 -2.361 1.508
H13 -0.485 -0.729 -1.853
H14 -2.930 -0.852 0.020
H15 -2.111 2.701 0.213
H16 -1.282 2.779 -1.347
H17 0.146 1.863 0.864

Forces:
C1 79.0 271.1 -52.3
O2 40.1 -121.0 21.9
C3 -39.2 118.1 58.4
O4 -9.8 -50.4 -50.2
C5 -39.0 62.2 162.4
C6 -44.1 -160.0 25.1
C7 92.1 30.9 -55.3
C8 34.5 255.2 57.0
O9 -95.4 46.1 -128.1
H10 23.5 -68.7 -26.8
H11 -54.6 -111.6 4.3
H12 -50.8 -29.6 27.8
H13 17.5 -35.9 -125.2
H14 -18.3 4.1 -2.3
H15 29.6 -62.0 -26.8
H16 13.9 -57.1 34.2
H17 21.1 -91.5 75.7

Work:
C1 8.5
O2 1.2
C3 1.7
O4 -0.3
C5 2.6
C6 0.7
C7 0.9
C8 6.5
O9 1.8
H10 0.1
H11 -0.1
H12 0.1
H13 0.5
H14 0.4
H15 0.8
H16 0.2
H17 1.0

Sum of the work: 26.4 kJ/mol. Energy above the relaxed shape: 26.9 kJ/mol